Computed bond lengths and angles (gas phase, atoms numbered as in the SMILES, hydrogens last)

NC[C@@H](O)[C@@H](O)CCO:

bond: length (Å)
N1-C2: 1.468
C2-C3: 1.523
C3-O4: 1.416
C3-C5: 1.531
C5-O6: 1.421
C5-C7: 1.526
C7-C8: 1.518
C8-O9: 1.435

angle: value (degrees)
N1-C2-C3: 108.8
C2-C3-O4: 109.6
C2-C3-C5: 112.0
O4-C3-C5: 110.5
C3-C5-O6: 110.0
C3-C5-C7: 112.7
O6-C5-C7: 112.1
C5-C7-C8: 114.3
C7-C8-O9: 112.6

NC[C@@H](O)[C@H](O)CCO:

bond: length (Å)
N1-C2: 1.464
C2-C3: 1.523
C3-O4: 1.420
C3-C5: 1.527
C5-O6: 1.416
C5-C7: 1.528
C7-C8: 1.525
C8-O9: 1.425

angle: value (degrees)
N1-C2-C3: 108.7
C2-C3-O4: 108.4
C2-C3-C5: 110.7
O4-C3-C5: 111.2
C3-C5-O6: 111.4
C3-C5-C7: 114.9
O6-C5-C7: 111.2
C5-C7-C8: 115.4
C7-C8-O9: 112.6